Geometry and vibrations (computed, gas phase, Å, at the energy minimum)

COCC/C(=N\CC#N)OC, C7H12N2O2:

23
C7H12N2O2
O -0.23 -1.64 0.81
C -0.05 0.70 1.11
H -2.27 0.10 -2.12
O 1.51 1.41 -0.49
C 1.94 1.66 -1.83
H 1.86 0.75 -2.43
N -3.41 2.20 -0.08
H -0.34 -3.64 0.51
H 0.45 1.47 1.70
C -1.86 0.38 -1.15
C 0.25 -2.94 1.09
H 1.56 -0.73 1.29
H 2.97 1.98 -1.75
C -2.74 1.40 -0.56
H 0.15 -3.17 2.15
C 0.24 0.99 -0.34
N -0.51 0.88 -1.36
H 1.32 2.43 -2.28
H -1.88 -0.51 -0.51
H -1.11 0.75 1.31
C 0.49 -0.65 1.52
H 1.31 -3.03 0.81
H 0.36 -0.79 2.60

Harmonic vibrations (cm^-1): 40, 54, 77, 93, 105, 151, 196, 209, 229, 239, 304, 307, 342, 354, 461, 479, 546, 669, 710, 790, 857, 921, 991, 1007, 1035, 1058, 1107, 1118, 1169, 1185, 1187, 1207, 1228, 1252, 1267, 1281, 1343, 1362, 1384, 1421, 1477, 1483, 1486, 1491, 1501, 1509, 1513, 1514, 1532, 1728, 2292, 2995, 3002, 3036, 3057, 3060, 3061, 3083, 3114, 3138, 3141, 3145, 3173
Zero-point energy: 504.0 kJ/mol
Entropy at 298.15 K (vibrations below 60 cm^-1 counted as 60): 466.5 J/(mol K)
Rotational constants (GHz): 1.115, 0.847, 0.582

COCC/C(=N/CC(C)(C)C)OC, C10H21NO2:

34
C10H21NO2
H 0.18 3.83 0.56
H -2.25 0.47 -0.57
C -1.22 2.22 0.15
H -1.44 2.83 2.21
H 2.27 -0.75 0.43
H 0.38 -3.07 -0.15
H -3.30 2.68 -0.27
H 4.20 -3.21 2.18
H 0.33 3.13 -1.06
H -1.69 -2.66 -3.26
H 0.94 2.24 0.33
H -2.44 1.44 1.76
C 3.53 -2.37 2.03
C -2.31 3.14 -0.38
H 1.14 -1.46 1.59
C -1.46 1.91 1.62
C 0.87 -2.14 -0.44
O 2.66 -2.71 0.97
O -1.01 -1.41 -1.84
C 0.14 2.90 -0.02
H 4.11 -1.48 1.79
H -2.32 4.08 0.18
H -2.16 3.38 -1.43
C -1.25 0.93 -0.67
C 1.74 -1.67 0.70
H -0.70 1.24 2.00
H 0.06 -2.79 -2.99
H -1.12 1.17 -1.73
C -0.16 -1.12 -0.82
C -0.91 -2.67 -2.50
H -1.08 -3.49 -1.82
H 1.50 -2.38 -1.29
H 2.97 -2.19 2.95
N -0.23 -0.01 -0.22

Harmonic vibrations (cm^-1): 21, 38, 60, 63, 86, 100, 133, 140, 202, 206, 210, 234, 254, 257, 271, 274, 282, 337, 350, 406, 407, 441, 487, 566, 588, 634, 776, 824, 855, 922, 945, 953, 954, 961, 998, 1047, 1069, 1081, 1089, 1111, 1132, 1171, 1177, 1178, 1186, 1214, 1232, 1232, 1255, 1257, 1303, 1316, 1327, 1363, 1383, 1396, 1399, 1425, 1438, 1471, 1478, 1483, 1484, 1488, 1492, 1495, 1500, 1509, 1511, 1514, 1514, 1515, 1526, 1528, 1742, 2994, 2994, 3014, 3020, 3022, 3027, 3036, 3041, 3048, 3049, 3053, 3090, 3091, 3094, 3096, 3102, 3116, 3118, 3119, 3139, 3158
Zero-point energy: 799.6 kJ/mol
Entropy at 298.15 K (vibrations below 60 cm^-1 counted as 60): 545.0 J/(mol K)
Rotational constants (GHz): 0.920, 0.405, 0.302

COCC/C(=N/CC(F)F)OC, C7H13F2NO2:

25
C7H13F2NO2
H -0.71 4.11 0.50
C 0.35 0.32 1.15
F -1.39 -2.54 -3.82
C -0.95 -1.46 -3.11
O 0.48 2.66 1.37
H 0.97 4.07 -0.07
O 0.15 -2.10 0.78
H 0.67 -3.34 2.27
H -0.87 1.76 0.09
H -1.69 -0.67 -3.18
C 0.03 -0.84 0.27
C 0.32 3.94 0.81
H -0.07 -1.83 2.83
H 0.18 -2.58 -1.71
H -1.52 -2.39 -1.30
F 0.18 -1.02 -3.73
C -0.65 -1.87 -1.70
H 1.61 -1.84 2.25
N -0.36 -0.68 -0.92
H 0.81 1.70 -0.44
C 0.16 1.65 0.44
H -0.29 0.30 2.04
C 0.62 -2.27 2.11
H 1.38 0.26 1.51
H 0.59 4.67 1.57

Harmonic vibrations (cm^-1): 28, 43, 61, 69, 88, 101, 132, 142, 201, 222, 233, 255, 273, 289, 415, 445, 476, 547, 584, 597, 656, 823, 853, 907, 999, 1076, 1086, 1097, 1108, 1112, 1144, 1165, 1173, 1178, 1186, 1186, 1232, 1233, 1260, 1263, 1317, 1338, 1367, 1403, 1440, 1455, 1469, 1477, 1484, 1489, 1500, 1514, 1514, 1515, 1529, 1744, 2996, 3017, 3037, 3045, 3051, 3052, 3057, 3086, 3092, 3112, 3126, 3142, 3164
Zero-point energy: 541.1 kJ/mol
Entropy at 298.15 K (vibrations below 60 cm^-1 counted as 60): 504.1 J/(mol K)
Rotational constants (GHz): 1.067, 0.426, 0.317

COCC/C(=N\CC(F)F)OC, C7H13F2NO2:

25
C7H13F2NO2
H -0.74 -1.59 -1.97
H 3.06 -1.59 -0.20
C -1.19 0.47 -1.66
H -0.92 -1.64 1.66
C 0.33 -0.76 3.11
H 3.50 -0.79 -1.74
H -2.14 0.41 -2.22
C 2.85 -0.76 -0.88
N 0.82 -0.80 0.77
C -1.63 2.66 -0.98
H 2.98 0.17 -0.33
F 0.91 -1.96 3.38
O -1.33 1.34 -0.56
C 0.54 -0.85 -0.47
H -2.56 2.70 -1.55
H -0.87 0.14 1.61
H -0.82 3.06 -1.59
H -0.42 0.85 -2.35
H 1.08 0.01 3.25
C -0.80 -0.89 -1.14
C -0.26 -0.77 1.73
F -0.66 -0.59 4.03
H -1.73 3.27 -0.08
O 1.53 -0.85 -1.39
H -1.56 -1.24 -0.44

Harmonic vibrations (cm^-1): 22, 37, 64, 77, 92, 115, 145, 194, 200, 227, 253, 281, 291, 320, 423, 453, 476, 518, 572, 634, 710, 825, 861, 910, 993, 1022, 1058, 1104, 1106, 1112, 1125, 1170, 1173, 1186, 1187, 1208, 1230, 1252, 1273, 1279, 1318, 1350, 1380, 1403, 1421, 1453, 1474, 1480, 1483, 1489, 1490, 1501, 1510, 1513, 1531, 1747, 2992, 3000, 3027, 3033, 3056, 3057, 3077, 3090, 3114, 3134, 3136, 3144, 3169
Zero-point energy: 542.8 kJ/mol
Entropy at 298.15 K (vibrations below 60 cm^-1 counted as 60): 493.2 J/(mol K)
Rotational constants (GHz): 1.018, 0.543, 0.398

COCC/C(=N/CC(N)=O)OC, C7H14N2O3:

26
C7H14N2O3
H 2.32 -1.41 0.25
H -1.55 -2.28 3.07
H 3.91 -2.05 -0.14
H -0.86 -0.90 3.95
C 3.13 -0.73 -1.49
H 1.49 -0.16 -2.70
H -1.49 1.50 0.64
C -0.18 0.61 -0.79
H -2.61 -1.22 4.02
H -2.45 1.46 -2.04
O 4.05 -0.74 -2.29
H 0.01 -0.04 1.89
H -1.72 2.83 -1.17
C -1.26 0.51 0.24
H -2.18 0.14 -0.22
O -0.38 1.40 -1.87
C -1.60 2.13 -1.99
H 2.23 1.15 -1.81
N 0.91 -0.04 -0.67
O -1.98 -0.42 2.28
N 3.12 -1.46 -0.35
C -0.89 -0.40 1.39
H -0.67 -1.41 1.03
H -1.51 2.68 -2.92
C -1.73 -1.25 3.39
C 1.90 0.12 -1.72

Harmonic vibrations (cm^-1): 34, 39, 61, 64, 86, 104, 131, 146, 203, 222, 234, 245, 282, 294, 298, 432, 469, 533, 538, 576, 598, 650, 699, 825, 861, 901, 987, 1001, 1077, 1092, 1104, 1113, 1136, 1173, 1178, 1182, 1186, 1233, 1234, 1247, 1262, 1316, 1346, 1368, 1399, 1440, 1455, 1477, 1484, 1489, 1501, 1514, 1514, 1515, 1531, 1595, 1742, 1768, 2995, 3008, 3044, 3044, 3046, 3053, 3053, 3087, 3094, 3126, 3144, 3166, 3595, 3744
Zero-point energy: 576.5 kJ/mol
Entropy at 298.15 K (vibrations below 60 cm^-1 counted as 60): 509.2 J/(mol K)
Rotational constants (GHz): 1.064, 0.479, 0.334

COCC/C(=N\CC(N)=O)OC, C7H14N2O3:

26
C7H14N2O3
N -0.93 -0.94 -0.54
H -2.63 -1.34 -3.74
H 0.58 -0.06 -1.75
C -0.75 -1.11 -3.00
C 2.92 2.62 1.44
H -3.12 -0.77 2.42
C -0.03 -0.97 -1.67
H -2.83 -1.83 1.02
O -1.25 -0.66 1.70
C 1.23 1.06 1.03
H 0.67 -1.81 -1.61
C 0.97 -0.44 1.00
N -2.10 -1.23 -2.90
O 2.58 1.25 1.39
H 1.04 1.51 0.04
C -0.45 -0.71 0.62
H 2.77 3.09 0.46
O -0.14 -1.12 -4.04
C -2.65 -0.85 1.45
H 2.31 3.14 2.18
H -3.02 -0.09 0.77
H 0.57 1.54 1.75
H 1.16 -0.85 1.99
H 3.96 2.68 1.71
H -2.52 -1.22 -1.99
H 1.65 -0.90 0.29

Harmonic vibrations (cm^-1): 24, 37, 50, 80, 95, 111, 128, 188, 200, 230, 253, 269, 281, 305, 328, 424, 458, 490, 544, 559, 651, 698, 723, 807, 876, 906, 990, 1003, 1027, 1079, 1102, 1110, 1125, 1171, 1185, 1186, 1227, 1231, 1236, 1259, 1293, 1318, 1342, 1370, 1398, 1427, 1460, 1479, 1482, 1493, 1500, 1501, 1512, 1514, 1534, 1593, 1734, 1770, 2978, 2998, 3020, 3032, 3052, 3055, 3079, 3085, 3129, 3141, 3145, 3169, 3596, 3745
Zero-point energy: 577.8 kJ/mol
Entropy at 298.15 K (vibrations below 60 cm^-1 counted as 60): 501.9 J/(mol K)
Rotational constants (GHz): 1.077, 0.480, 0.353